**Reaction energies, calculated (isolated molecules, 298.15 K, ±0.6 kcal/mol)**

{"reaction": "O=C(O)CNCCl + C ⇌ CCNCCl + O=CO", "heat_of_reaction_kcal_per_mol": 8.1, "delta_g_kcal_per_mol": 6.1, "log10_k": -4.5}
{"reaction": "O=C(O)CNCF + ClCl ⇌ O=C(O)C(Cl)NCF + Cl", "heat_of_reaction_kcal_per_mol": -27.4, "delta_g_kcal_per_mol": -27.1, "log10_k": 19.8}
{"reaction": "O=C(O)CNCl + CN ⇌ CNC(=O)CNCl + O", "heat_of_reaction_kcal_per_mol": -8.1, "delta_g_kcal_per_mol": -7.5, "log10_k": 5.5}
{"reaction": "O=C(O)CNF ⇌ CNF + O=C=O", "heat_of_reaction_kcal_per_mol": -7.1, "delta_g_kcal_per_mol": -17.5, "log10_k": 12.8}
{"reaction": "O=C(O)CNS + ClCl ⇌ O=C(O)C(Cl)NS + Cl", "heat_of_reaction_kcal_per_mol": -29.2, "delta_g_kcal_per_mol": -28.6, "log10_k": 21.0}
{"reaction": "O=C(O)CN[N+](=O)[O-] + C ⇌ CCN[N+](=O)[O-] + O=CO", "heat_of_reaction_kcal_per_mol": 7.0, "delta_g_kcal_per_mol": 5.2, "log10_k": -3.8}
{"reaction": "O=CNCC(=O)O + O ⇌ NCC(=O)O + O=CO", "heat_of_reaction_kcal_per_mol": 6.3, "delta_g_kcal_per_mol": 4.9, "log10_k": -3.6}
{"reaction": "C#CC(N)C(=O)O + CO ⇌ C#CC(N)C(=O)OC + O", "heat_of_reaction_kcal_per_mol": -5.4, "delta_g_kcal_per_mol": -4.2, "log10_k": 3.1}
{"reaction": "C=CCC(N)C(=O)O + BrBr ⇌ NC(CC(Br)CBr)C(=O)O", "heat_of_reaction_kcal_per_mol": -29.4, "delta_g_kcal_per_mol": -18.5, "log10_k": 13.5}
{"reaction": "C=CNC(O)C(=O)O + Br ⇌ CC(Br)NC(O)C(=O)O", "heat_of_reaction_kcal_per_mol": -18.1, "delta_g_kcal_per_mol": -7.7, "log10_k": 5.6}
{"reaction": "C=CNC(S)C(=O)O + Br ⇌ CC(Br)NC(S)C(=O)O", "heat_of_reaction_kcal_per_mol": -15.7, "delta_g_kcal_per_mol": -4.6, "log10_k": 3.4}
{"reaction": "CC#CC(NC)C(=O)O + CO ⇌ CC#CC(NC)C(=O)OC + O", "heat_of_reaction_kcal_per_mol": -4.7, "delta_g_kcal_per_mol": -3.8, "log10_k": 2.8}